Conformers of F[C@H]1CCC[C@H](c2ccccc2)C1 (computed, isolated molecules, atoms numbered as in the SMILES, hydrogens last, ±0.4 kJ/mol)

{"conformer": "1", "shape": "C5-C6-C7-C8 -59°; F1 on C2 axial; C7 on C6 equatorial", "energy_above_the_lowest_kj_per_mol": 0.0}
{"conformer": "2", "shape": "C5-C6-C7-C8 -58°", "energy_above_the_lowest_kj_per_mol": 27.6}
{"conformer": "3", "shape": "C5-C6-C7-C8 -74°", "energy_above_the_lowest_kj_per_mol": 30.6}